# Enthalpies of homolysis (computed, isolated molecules, 298.15 K, machine-learned potential, ±0.5 kcal/mol)

## COC12CCCCC1OCC2

bond: radicals formed; enthalpy of homolysis (kcal/mol)
C-O: [CH3] + [O]C12CCCCC1OCC2; 81.1
C-O: C[O] + C1CCC2OCC[C]2C1; 85.0
C-H: [CH2]OC12CCCCC1OCC2 + [H]; 96.5
C-H: COC12[CH]CCCC1OCC2 + [H]; 98.9
C-H: COC12C[CH]CCC1OCC2 + [H]; 98.6
C-H: COC12CC[CH]CC1OCC2 + [H]; 99.6
C-H: COC12CCC[CH]C1OCC2 + [H]; 100.1
C-H: COC12CCCC[C]1OCC2 + [H]; 93.3
C-H: COC12C[CH]OC1CCCC2 + [H]; 93.2
C-H: COC12[CH]COC1CCCC2 + [H]; 100.0

## NC1CC(CO)CO1

C-N: [NH2] + OCC1C[CH]OC1; 88.4
C-C: NC1C[CH]CO1 + [CH2]O; 85.6
C-O: [CH2]C1COC(N)C1 + [OH]; 95.0
N-H: [NH]C1CC(CO)CO1 + [H]; 102.9
C-H: N[C]1CC(CO)CO1 + [H]; 93.5
C-H: NC1[CH]C(CO)CO1 + [H]; 99.7
C-H: NC1C[C](CO)CO1 + [H]; 98.2
C-H: NC1CC([CH]O)CO1 + [H]; 92.4
O-H: NC1CC(C[O])CO1 + [H]; 106.1
C-H: NC1CC(CO)[CH]O1 + [H]; 93.1